## Conformers, calculated (isolated molecules, atoms numbered as in the SMILES, hydrogens last, from a machine-learned potential, ±0.4 kJ/mol)

### c1ncc(/N=N/[C@H]2CNCC[C@H]3CCC[C@@H]32)cn1

| conformer | shape | relative energy (kJ/mol) |
| --- | --- | --- |
| 1 | C3-C4-N5-N6 -19°; N5-N6-C7-C8 123° | 0.0 |
| 2 | C3-C4-N5-N6 165°; N5-N6-C7-C8 115° | 1.3 |
| 3 | C3-C4-N5-N6 3°; N5-N6-C7-C8 123° | 1.7 |
| 4 | C3-C4-N5-N6 -173°; N5-N6-C7-C8 -100° | 6.8 |

### c1ncc(/N=N/[C@H]2CNCC[C@@H]3CCC[C@H]32)cn1

| conformer | shape | relative energy (kJ/mol) |
| --- | --- | --- |
| 1 | C3-C4-N5-N6 17°; N5-N6-C7-C8 110° | 0.0 |
| 2 | C3-C4-N5-N6 -13°; N5-N6-C7-C8 101° | 4.9 |
| 3 | C3-C4-N5-N6 -19°; N5-N6-C7-C8 117° | 7.2 |
| 4 | C3-C4-N5-N6 161°; N5-N6-C7-C8 112° | 7.3 |
| 5 | C3-C4-N5-N6 -19°; N5-N6-C7-C8 -83° | 10.6 |

### c1ncc(/N=N/[C@H]2CNCC[C@@H]3CCC[C@@H]32)cn1

| conformer | shape | relative energy (kJ/mol) |
| --- | --- | --- |
| 1 | C3-C4-N5-N6 14°; N5-N6-C7-C8 125° | 0.0 |
| 2 | C3-C4-N5-N6 160°; N5-N6-C7-C8 117° | 3.5 |
| 3 | C3-C4-N5-N6 -162°; N5-N6-C7-C8 -26° | 5.7 |
| 4 | C3-C4-N5-N6 -14°; N5-N6-C7-C8 115° | 9.8 |